Conformers of O=C(O)[C@@H]1C[C@@H]([C@@H](O)[N@]2C[C@@H]2O)c2onnc21, computed (isolated molecules, atoms numbered as in the SMILES, hydrogens last, machine-learned potential, ±0.1 kcal/mol)

conformer,shape,energy above the lowest (kcal/mol)
1,O1-C2-O3-H18 2°; O1-C2-C4-C5 18°; C5-C6-C7-O8 53°; C6-C7-O8-H24 -178°; C6-C7-N9-C10 -99°; hydrogen bond O8-H···O12 2.01 Å,0.00
2,O1-C2-O3-H18 -1°; O1-C2-C4-C5 -120°; C5-C6-C7-O8 59°; C6-C7-O8-H24 -179°; C6-C7-N9-C10 -99°; hydrogen bond O8-H···O12 1.99 Å,0.89